## Isomers, computed (isolated molecules, 298.15 K, from a machine-learned potential, ±1.2 kJ/mol)

### C12H11ClO3

isomer,ΔH relative to the lowest isomer listed (kJ/mol)
CC(=O)CC(=O)/C=C(\O)c1ccc(Cl)cc1,0
CC(=O)CC(=O)/C=C(/O)c1ccc(Cl)cc1,57

### C15H14N4O3S

isomer,ΔH relative to the lowest isomer listed (kJ/mol)
O=C(Oc1cnccc1/N=C/c1csnn1)[C@]12CCC[C@H]1OC2,0
O=C(Oc1cnccc1/N=C\c1csnn1)[C@]12CCC[C@H]1OC2,17